## Calculated conformers of C[C@@H]1C[C@@H](S[C@@](C)(N)c2nnn[nH]2)CN1 (isolated molecules, atoms numbered as in the SMILES, hydrogens last, machine-learned potential, ±0.4 kJ/mol)

conformer,shape,relative energy (kJ/mol)
1,C3-C4-S5-C6 -88°; C4-S5-C6-C7 177°; S5-C6-N8-H26 -41°; S5-C6-C9-N10 -102°,0.00
2,C3-C4-S5-C6 -89°; C4-S5-C6-C7 55°; S5-C6-N8-H26 -52°; S5-C6-C9-N10 92°,1.45
3,C3-C4-S5-C6 179°; C4-S5-C6-C7 161°; S5-C6-N8-H26 -72°; S5-C6-C9-N10 40°,1.85
4,C3-C4-S5-C6 -171°; C4-S5-C6-C7 164°; S5-C6-N8-H26 -155°; S5-C6-C9-N10 74°,2.97
5,C3-C4-S5-C6 -177°; C4-S5-C6-C7 158°; S5-C6-N8-H26 -159°; S5-C6-C9-N10 78°,3.84